Distorted molecules, calculated positions (Å), relaxed positions (Å), forces (eV/Å, ±0.009) and work on the way back, half of force times distance (eV). Atoms in the order of the SMILES, hydrogens last

Cc1ccc(CSSCC(C)C)cc1

32
positions, relaxed positions, forces, work
C 1.30 -0.53 3.53 1.30 -0.53 3.53 -0.03 -0.01 0.03 0.00
C 0.21 -0.68 2.50 0.21 -0.68 2.50 0.03 -0.03 0.01 0.00
C -0.59 0.42 2.15 -0.59 0.42 2.15 -0.02 0.00 -0.02 0.00
C -1.61 0.28 1.22 -1.61 0.28 1.22 0.00 -0.01 0.01 0.00
C -1.86 -0.95 0.61 -1.86 -0.95 0.61 0.00 -0.01 0.00 0.00
C -2.89 -1.07 -0.47 -2.89 -1.07 -0.47 0.01 0.00 -0.01 0.00
S -2.40 -0.23 -2.01 -2.40 -0.23 -2.01 -0.01 -0.01 0.00 0.00
S -0.69 -1.18 -2.54 -0.69 -1.18 -2.54 0.01 0.06 0.01 0.00
C 0.63 -0.31 -1.63 0.63 -0.31 -1.63 0.20 0.19 0.19 0.00
C 0.70 1.20 -1.82 0.70 1.20 -1.82 0.20 0.75 0.09 0.00
C 1.75 1.86 -0.89 1.75 1.77 -0.88 0.00 -5.76 0.75 0.26
C 0.99 1.58 -3.27 0.99 1.58 -3.27 -0.07 -0.02 -0.04 0.00
C -1.08 -2.04 0.97 -1.08 -2.04 0.97 0.00 0.02 0.00 0.00
C -0.06 -1.90 1.90 -0.06 -1.90 1.90 0.00 0.02 0.02 0.00
H 0.91 -0.70 4.53 0.91 -0.70 4.53 0.01 0.01 -0.02 0.00
H 2.10 -1.25 3.35 2.10 -1.25 3.35 0.01 0.00 -0.01 0.00
H 1.73 0.47 3.50 1.73 0.47 3.50 0.00 0.00 0.00 0.00
H -0.40 1.38 2.60 -0.40 1.38 2.60 0.01 0.02 0.01 0.00
H -2.19 1.15 0.93 -2.19 1.15 0.93 0.00 0.01 -0.01 0.00
H -3.83 -0.57 -0.19 -3.83 -0.57 -0.19 -0.01 0.01 0.01 0.00
H -3.11 -2.11 -0.69 -3.11 -2.11 -0.69 0.01 0.01 0.00 0.00
H 0.54 -0.56 -0.57 0.54 -0.56 -0.57 0.00 -0.01 0.00 0.00
H 1.54 -0.78 -2.01 1.54 -0.78 -2.01 0.02 -0.02 -0.01 0.00
H -0.28 1.61 -1.54 -0.28 1.61 -1.54 -0.05 -0.03 -0.05 0.00
H 1.53 1.52 0.16 1.53 1.52 0.16 0.17 0.64 -0.71 0.00
H 1.80 2.85 -0.97 1.80 2.85 -0.97 0.13 3.52 -0.31 0.00
H 2.74 1.37 -1.12 2.74 1.37 -1.12 -0.61 0.72 0.12 0.00
H 1.95 1.17 -3.58 1.95 1.17 -3.58 0.02 0.00 0.00 0.00
H 0.23 1.20 -3.94 0.23 1.20 -3.94 -0.01 0.00 -0.03 0.00
H 1.03 2.66 -3.38 1.03 2.66 -3.38 -0.01 -0.01 -0.01 0.00
H -1.26 -3.00 0.50 -1.26 -3.00 0.50 0.00 -0.01 -0.01 0.00
H 0.55 -2.76 2.16 0.55 -2.76 2.16 0.00 0.00 -0.01 0.00

Sum of the work: 0.26 eV. Energy above the relaxed shape: 0.24 eV

CO[C@@H]1C[C@@H]1/C=C/F

17
positions, relaxed positions, forces, work
C 0.61 1.96 -0.77 0.69 2.04 -0.73 4.60 5.45 -2.39 0.35
O 0.59 0.77 -1.33 0.55 0.81 -1.41 -0.40 -2.03 -4.04 0.13
C 1.04 -0.40 -0.54 1.08 -0.24 -0.66 22.81 13.23 -21.93 2.83
C 0.48 -1.69 -1.10 0.52 -1.59 -0.94 -1.90 5.62 1.81 0.39
C 0.23 -0.71 0.11 0.20 -0.90 0.38 -24.55 -17.83 28.96 5.97
C -1.23 -0.67 0.71 -1.16 -0.40 0.61 4.64 4.81 -11.83 1.40
C -1.80 -0.62 1.80 -1.76 -0.47 1.79 -4.08 1.87 2.31 0.05
F -2.99 0.07 1.80 -3.01 0.00 1.97 0.62 -1.14 0.83 0.10
H 1.73 2.36 -0.61 1.75 2.26 -0.53 -1.71 -0.82 -0.16 0.02
H 0.21 2.00 0.12 0.15 2.03 0.23 -2.34 0.18 4.68 0.33
H 0.20 2.92 -1.36 0.28 2.81 -1.37 0.29 -2.71 0.46 0.16
H 2.11 -0.26 -0.39 2.13 -0.15 -0.44 -0.23 -0.48 0.25 -0.03
H -0.41 -1.63 -1.62 -0.29 -1.62 -1.66 -1.13 -0.17 -1.70 -0.03
H 1.18 -2.33 -1.02 1.18 -2.44 -0.94 3.49 -4.82 0.34 0.28
H 0.58 -1.30 1.29 0.71 -1.29 1.25 0.31 1.28 -2.78 0.08
H -1.62 0.00 -0.17 -1.69 0.05 -0.23 -1.03 -1.46 1.76 -0.05
H -1.40 -0.93 2.66 -1.34 -0.89 2.69 0.61 -0.97 3.42 0.05

Sum of the work: 12.02 eV. Energy above the relaxed shape: 10.34 eV